Calculated bonds broken and formed (gas phase, 298.15 K, bond dissociation enthalpies in kcal/mol, ±0.5 kcal/mol)

CCc1cnnc(C)n1 + hydrogen bromide (Br) -> bromomethane (CBr) + Cc1cnnc(C)n1; broken C-C in CCc1cnnc(C)n1 79.7, Br-H in hydrogen bromide (Br) 87.2; formed C-Br in bromomethane (CBr) 70.2, C-H in Cc1cnnc(C)n1 91.7; ΔH 166.9 - 161.9 = 5.0 kcal/mol

c1nncc2oncc12 + chloromethane (CCl) -> methane (C) + Clc1nncc2oncc12; broken H-C in c1nncc2oncc12 108.8, C-Cl in chloromethane (CCl) 83.6; formed H-C in methane (C) 104.7, C-Cl in Clc1nncc2oncc12 92.7; ΔH 192.4 - 197.4 = -5.0 kcal/mol

C[SiH2]C + hydrogen peroxide (OO) -> methanol (CO) + C[SiH2]O; broken C-Si in C[SiH2]C 90.4, O-O in hydrogen peroxide (OO) 50.1; formed C-O in methanol (CO) 91.8, Si-O in C[SiH2]O 127.3; ΔH 140.5 - 219.1 = -78.6 kcal/mol

c1cnc2conc2c1 + hydrogen chloride (Cl) -> Clc1cnc2conc2c1 + hydrogen ([H][H]); broken C-H in c1cnc2conc2c1 113.5, Cl-H in hydrogen chloride (Cl) 103.0; formed C-Cl in Clc1cnc2conc2c1 96.3, H-H in hydrogen ([H][H]) 104.1; ΔH 216.5 - 200.4 = 16.1 kcal/mol

C=C(C)CS(C)=O + chloromethane (CCl) -> dimethyl sulfoxide (CS(C)=O) + C=C(C)CCl; broken S-C in C=C(C)CS(C)=O 41.6, C-Cl in chloromethane (CCl) 83.6; formed S-C in dimethyl sulfoxide (CS(C)=O) 54.2, C-Cl in C=C(C)CCl 71.3; ΔH 125.2 - 125.5 = -0.3 kcal/mol